# Computed geometry and vibrations of O=S(=O)(O)Oc1ccc(CO)cc1, C7H8O5S (isolated molecules, Å, at the energy minimum)

21
O=S(=O)(O)Oc1ccc(CO)cc1 C7H8O5S
H -1.609 1.884 0.178
H -1.120 1.109 -2.137
C -0.066 0.673 1.027
H 2.557 0.007 -3.104
O -1.402 1.155 4.414
O -0.279 1.155 2.329
C -0.545 0.724 -1.305
O -2.626 0.446 2.374
O -0.931 -0.963 3.371
H -1.377 -1.532 2.732
C 0.955 -0.243 0.829
S -1.452 0.512 3.167
C 0.752 -0.690 -2.937
C 1.217 -0.680 -0.463
C -0.826 1.168 -0.018
O 2.135 -0.849 -3.203
C 0.470 -0.202 -1.539
H 0.318 -1.679 -3.083
H 2.015 -1.386 -0.645
H 1.530 -0.591 1.674
H 0.284 -0.017 -3.660

Vibrational wavenumbers, cm⁻¹: 28, 41, 67, 71, 142, 212, 235, 293, 316, 320, 350, 418, 422, 460, 476, 516, 562, 584, 611, 647, 734, 738, 828, 844, 857, 876, 914, 965, 989, 994, 1037, 1075, 1120, 1172, 1180, 1210, 1214, 1236, 1248, 1314, 1326, 1382, 1418, 1451, 1485, 1511, 1544, 1639, 1654, 3028, 3091, 3182, 3198, 3214, 3222, 3796, 3835
Zero-point energy: 402.5 kJ/mol
Entropy at 298.15 K (vibrations below 60 cm^-1 counted as 60): 462.4 J/(mol K)
Rotational constants (GHz): 2.325, 0.331, 0.315